Computed forces (±9 meV/Å), one bond to hydrogen stretched or pressed. Atoms in the order of the SMILES, hydrogens last

molecule,bond,relaxed length (Å),length (Å),"force on H, away from its neighbour (meV/Å)",energy above the relaxed shape (meV)
CC(=O)/C=C/[C@H](F)C=O,C1–H12,1.084,1.410,-4688,1024
OC=C=Cc1ccncc1,C6–H14,1.082,1.190,-2790,167
CC[C@H]1N[C@H]1C(C)C,C7–H20,1.091,1.199,-2621,158
C=CC[C@H](C=C)O/C=C/CCl,C8–H21,1.082,0.952,6674,382